**Bond lengths and angles, calculated (gas phase, atoms numbered as in the SMILES, hydrogens last)**

C#Cc1ccncc1C(F)(F)F

bond: length (Å)
C1#C2: 1.205
C2-C3: 1.428
C3:C4: 1.394
C4:C5: 1.388
C5:N6: 1.333
N6:C7: 1.335
C7:C8: 1.389
C8-C9: 1.503
C9-F10: 1.336
C9-F11: 1.337
C9-F12: 1.336
C8:C3: 1.401
C1-H13: 1.062
C4-H14: 1.079
C5-H15: 1.082
C7-H16: 1.080

angle: value (degrees)
C1-C2-C3: 179.1
C2-C3-C4: 120.1
C2-C3-C8: 122.7
C4-C3-C8: 117.3
C3-C4-C5: 119.2
C4-C5-N6: 123.8
C5-N6-C7: 116.9
N6-C7-C8: 123.8
C7-C8-C9: 120.2
C7-C8-C3: 118.9
C9-C8-C3: 120.9
C8-C9-F10: 111.7
C8-C9-F11: 111.6
C8-C9-F12: 111.6

C1CC[C@]23CC[C@H]2NCS[C@@H]3C1

bond: length (Å)
C1-C2: 1.523
C2-C3: 1.524
C3-C4: 1.519
C4-C5: 1.555
C5-C6: 1.548
C6-C7: 1.537
C7-N8: 1.447
N8-C9: 1.440
C9-S10: 1.827
S10-C11: 1.822
C11-C12: 1.527
C12-C1: 1.523
C7-C4: 1.562
C11-C4: 1.532
C1-H13: 1.093
C1-H14: 1.091
C2-H15: 1.095
C2-H16: 1.091
C3-H17: 1.093
C3-H18: 1.095
C5-H19: 1.089
C5-H20: 1.090
C6-H21: 1.087
C6-H22: 1.089
C7-H23: 1.092
N8-H24: 1.011
C9-H25: 1.087
C9-H26: 1.090
C11-H27: 1.094
C12-H28: 1.091
C12-H29: 1.095

angle: value (degrees)
C2-C1-C12: 109.9
C1-C2-C3: 110.0
C2-C3-C4: 113.0
C3-C4-C5: 118.5
C3-C4-C7: 115.2
C3-C4-C11: 112.2
C5-C4-C7: 86.5
C5-C4-C11: 109.6
C7-C4-C11: 112.5
C4-C5-C6: 89.0
C5-C6-C7: 87.6
C6-C7-N8: 120.5
C6-C7-C4: 89.1
N8-C7-C4: 122.8